## Calculated bond strengths (isolated molecules, 298.15 K, some bonds left out, machine-learned potential, ±1.9 kJ/mol)

### OCc1ccc(O)s1

| bond | radicals formed | bond dissociation enthalpy (kJ/mol) |
| --- | --- | --- |
| C-O | [OH] (hydroxyl radical) + [CH2]c1ccc(O)s1 | 327.1 |
| C-C | [CH2]O + Oc1cc[c]s1 | 438.4 |
| C-O | OCc1cc[c]s1 + [OH] (hydroxyl radical) | 462.8 |
| O-H | [O]Cc1ccc(O)s1 + [H] (hydrogen atom) | 445.7 |
| C-H | O[CH]c1ccc(O)s1 + [H] (hydrogen atom) | 344.7 |
| C-H | OCc1[c]cc(O)s1 + [H] (hydrogen atom) | 481.5 |
| C-H | OCc1c[c]c(O)s1 + [H] (hydrogen atom) | 487.0 |
| O-H | [O]c1ccc(CO)s1 + [H] (hydrogen atom) | 295.2 |

### CC(N)C(=O)OCN

| bond | radicals formed | bond dissociation enthalpy (kJ/mol) |
| --- | --- | --- |
| C-C | [CH3] (methyl radical) + N[CH]C(=O)OCN | 292.8 |
| C-N | C[CH]C(=O)OCN + [NH2] (amino radical) | 336.0 |
| C-C | C[CH]N + NCO[C]=O | 357.2 |
| C-O | CC(N)[C]=O + NC[O] | 413.8 |
| C-N | [CH2]OC(=O)C(C)N + [NH2] (amino radical) | 380.7 |
| C-H | [CH2]C(N)C(=O)OCN + [H] (hydrogen atom) | 430.0 |
| C-H | C[C](N)C(=O)OCN + [H] (hydrogen atom) | 333.1 |
| N-H | CC([NH])C(=O)OCN + [H] (hydrogen atom) | 424.9 |
| C-H | CC(N)C(=O)O[CH]N + [H] (hydrogen atom) | 405.3 |
| N-H | CC(N)C(=O)OC[NH] + [H] (hydrogen atom) | 434.8 |

### CC(=O)NCOc1cccc(C=O)c1

| bond | radicals formed | bond dissociation enthalpy (kJ/mol) |
| --- | --- | --- |
| C-C | [CH3] (methyl radical) + O=[C]NCOc1cccc(C=O)c1 | 375.8 |
| C-N | C[C]=O (acetyl radical) + [NH]COc1cccc(C=O)c1 | 405.5 |
| C-N | CC([NH])=O + [CH2]Oc1cccc(C=O)c1 | 405.8 |
| C-O | [CH2]NC(C)=O + [O]c1cccc(C=O)c1 | 272.6 |
| C-O | CC(=O)NC[O] + O=Cc1c[c]ccc1 | 429.2 |
| C-C | CC(=O)NCOc1c[c]ccc1 + [CH]=O (formyl radical) | 415.4 |
| C-H | [CH2]C(=O)NCOc1cccc(C=O)c1 + [H] (hydrogen atom) | 412.4 |
| N-H | CC(=O)[N]COc1cccc(C=O)c1 + [H] (hydrogen atom) | 458.3 |
| C-H | CC(=O)N[CH]Oc1cccc(C=O)c1 + [H] (hydrogen atom) | 402.3 |
| C-H | CC(=O)NCOc1[c]ccc(C=O)c1 + [H] (hydrogen atom) | 479.5 |
| C-H | CC(=O)NCOc1c[c]cc(C=O)c1 + [H] (hydrogen atom) | 471.7 |
| C-H | CC(=O)NCOc1cc[c]c(C=O)c1 + [H] (hydrogen atom) | 484.2 |
| C-H | CC(=O)NCOc1cccc([C]=O)c1 + [H] (hydrogen atom) | 382.3 |
| C-H | CC(=O)NCOc1[c]c(C=O)ccc1 + [H] (hydrogen atom) | 477.4 |